Bond strengths of NCNc1ccccn1, computed (isolated molecules, 298.15 K, from a machine-learned potential, ±2 kJ/mol)

bond,radicals formed,bond dissociation enthalpy (kJ/mol)
C-N,[CH2]N + [NH]c1ccccn1,311
C-N,[NH2] (amino radical) + [CH2]Nc1ccccn1,338
C-H,N[CH]Nc1ccccn1 + [H] (hydrogen atom),384
N-H,NC[N]c1ccccn1 + [H] (hydrogen atom),391
N-H,[NH]CNc1ccccn1 + [H] (hydrogen atom),426
C-N,[NH]CN + [c]1ccccn1,428
C-H,NCNc1ccc[c]n1 + [H] (hydrogen atom),449
C-H,NCNc1c[c]ccn1 + [H] (hydrogen atom),468
C-H,NCNc1[c]cccn1 + [H] (hydrogen atom),472
C-H,NCNc1cc[c]cn1 + [H] (hydrogen atom),480